Reaction thermochemistry (calculated, isolated molecules, 298.15 K, ±3 kJ/mol)

reaction	type	reaction enthalpy (kJ/mol)	ΔG (kJ/mol)	log10 K
C=CCc1ccnnc1 + ClCl (chlorine) ⇌ C=CCc1cnnc(Cl)c1 + Cl (hydrogen chloride)	chlorination of the aromatic ring	-122.5	-119.6	20.9
C=CCc1ccnnc1 + Br (hydrogen bromide) ⇌ CC(Br)Cc1ccnnc1	addition of hydrogen bromide to the C=C bond	-81.6	-35.2	6.2
C=CCc1ccnnc1 + ClCl (chlorine) ⇌ C=CC(Cl)c1ccnnc1 + Cl (hydrogen chloride)	chlorination of a saturated carbon	-114.5	-111.0	19.4
C=CCc1ccnnc1 + ClCl (chlorine) ⇌ C=CCc1cnncc1Cl + Cl (hydrogen chloride)	chlorination of the aromatic ring	-121.1	-117.8	20.6
CC(=O)OC1CCCCC1Cc1ccccc1 + ClCl (chlorine) ⇌ CC(=O)OC1(Cl)CCCCC1Cc1ccccc1 + Cl (hydrogen chloride)	chlorination of a saturated carbon	-120.0	-114.3	20.0
CC(=O)OC1CCCCC1Cc1ccccc1 + C (methane) ⇌ CC(=O)OC1CCCCC1C + Cc1ccccc1 (toluene)	exchange of groups with methane	13.8	-0.3	0.0
CC(=O)OC1CCCCC1Cc1ccccc1 + O[N+](=O)[O-] (nitric acid) ⇌ CC(=O)OC1CCCCC1Cc1cccc([N+](=O)[O-])c1 + O (water)	nitration of the aromatic ring with nitric acid	-131.3	-119.9	21.0
CC(=O)OC1CCCCC1Cc1ccccc1 + ClCl (chlorine) ⇌ CC(=O)OC1CCCCC1Cc1cccc(Cl)c1 + Cl (hydrogen chloride)	chlorination of the aromatic ring	-124.4	-119.6	21.0